# Computed isomers (gas phase, 298.15 K, machine-learned potential, ±0.2 kcal/mol)

## C10H19P

{"isomer": "CC(C)/C(=C/P(C)C)C1CC1", "delta_h_relative_to_the_lowest_isomer_listed_kcal_per_mol": 1.5}
{"isomer": "CC(C)/C(=C\\P(C)C)C1CC1", "delta_h_relative_to_the_lowest_isomer_listed_kcal_per_mol": 0.0}

## C6H11BO2S

{"isomer": "C=C[C@@H](C)S/C=C/B(O)O", "delta_h_relative_to_the_lowest_isomer_listed_kcal_per_mol": 1.8}
{"isomer": "C=C[C@@H](C)S/C=C\\B(O)O", "delta_h_relative_to_the_lowest_isomer_listed_kcal_per_mol": 0.0}

## C8H11NO

{"isomer": "C#C/C=C/O[C@@H](C=C)CN", "delta_h_relative_to_the_lowest_isomer_listed_kcal_per_mol": 0.2}
{"isomer": "C#C/C=C\\O[C@@H](C=C)CN", "delta_h_relative_to_the_lowest_isomer_listed_kcal_per_mol": 0.0}

## C14H18O

{"isomer": "C=C[C@@H](O/C=C\\C(C)C)c1ccccc1", "delta_h_relative_to_the_lowest_isomer_listed_kcal_per_mol": 0.4}
{"isomer": "C=C[C@@H](O/C=C/C(C)C)c1ccccc1", "delta_h_relative_to_the_lowest_isomer_listed_kcal_per_mol": 0.0}

## C12H12F3NO2

{"isomer": "CC(=O)N[C@@H](O)/C=C\\c1ccc(C(F)(F)F)cc1", "delta_h_relative_to_the_lowest_isomer_listed_kcal_per_mol": 1.3}
{"isomer": "CC(=O)N[C@@H](O)/C=C/c1ccc(C(F)(F)F)cc1", "delta_h_relative_to_the_lowest_isomer_listed_kcal_per_mol": 0.0}

## C9H10BrF3

{"isomer": "C#C[C@@H]1CC[C@@H](Br)[C@H](C(F)(F)F)C1", "delta_h_relative_to_the_lowest_isomer_listed_kcal_per_mol": 1.6}
{"isomer": "C#C[C@@H]1CC[C@H](Br)[C@@H](C(F)(F)F)C1", "delta_h_relative_to_the_lowest_isomer_listed_kcal_per_mol": 0.9}
{"isomer": "C#C[C@@H]1CC[C@H](Br)[C@H](C(F)(F)F)C1", "delta_h_relative_to_the_lowest_isomer_listed_kcal_per_mol": 0.8}
{"isomer": "C#C[C@@H]1CC[C@@H](Br)[C@@H](C(F)(F)F)C1", "delta_h_relative_to_the_lowest_isomer_listed_kcal_per_mol": 0.0}